Calculated geometry and vibrations (isolated molecules, Å, at the energy minimum):

**C#CC/C=C\C=N\C(F)F, C7H7F2N**

Frequencies (harmonic, cm-1): 25, 37, 97, 122, 160, 196, 266, 319, 366, 389, 477, 532, 572, 624, 651, 662, 724, 791, 932, 958, 994, 1008, 1019, 1067, 1104, 1149, 1170, 1239, 1274, 1320, 1377, 1390, 1398, 1451, 1477, 1673, 1712, 2180, 3044, 3107, 3117, 3126, 3170, 3196, 3464
Zero-point energy: 78.8 kcal/mol
Entropy at 298.15 K (vibrations below 60 cm^-1 counted as 60): 422.2 J/(mol K)
Rotational constants (GHz): 3.485, 0.465, 0.431

17
C#CC/C=C\C=N\C(F)F C7H7F2N
C -0.972 -3.847 -0.572
C -0.250 -2.886 -0.646
C 0.622 -1.711 -0.702
C 0.885 -1.166 0.675
C 0.646 0.079 1.108
C 0.062 1.147 0.313
N -0.095 2.303 0.830
C -0.675 3.324 0.034
F -0.821 2.999 -1.284
F 0.131 4.405 0.069
H -1.610 -4.693 -0.516
H 0.181 -0.965 -1.358
H 1.573 -2.004 -1.152
H 1.314 -1.876 1.371
H 0.894 0.347 2.126
H -0.232 0.943 -0.714
H -1.655 3.601 0.417

**C#CC/C=C/C=N/C1CC1, C9H11N**

Frequencies (harmonic, cm-1): 51, 68, 71, 141, 146, 214, 276, 307, 310, 325, 468, 477, 511, 648, 656, 675, 776, 784, 831, 864, 898, 923, 966, 981, 989, 1014, 1050, 1055, 1071, 1124, 1174, 1204, 1204, 1233, 1240, 1265, 1326, 1351, 1371, 1425, 1461, 1470, 1507, 1671, 1710, 2181, 3012, 3031, 3061, 3101, 3148, 3154, 3158, 3190, 3246, 3258, 3464
Zero-point energy: 109.1 kcal/mol
Entropy at 298.15 K (vibrations below 60 cm^-1 counted as 60): 427.9 J/(mol K)
Rotational constants (GHz): 3.949, 0.441, 0.411

21
C#CC/C=C/C=N/C1CC1 C9H11N
C -1.721 3.399 2.328
C -0.878 2.634 2.722
C 0.142 1.699 3.187
C 0.514 0.638 2.190
C 0.012 0.518 0.958
C 0.436 -0.541 0.056
N -0.034 -0.632 -1.127
C 0.444 -1.696 -1.936
C -0.530 -2.265 -2.931
C 0.598 -1.399 -3.403
H -2.463 4.077 1.987
H -0.207 1.220 4.106
H 1.038 2.258 3.466
H 1.260 -0.073 2.531
H -0.731 1.211 0.586
H 1.178 -1.253 0.436
H 1.158 -2.379 -1.485
H -1.518 -1.833 -2.921
H -0.480 -3.325 -3.125
H 1.423 -1.866 -3.918
H 0.361 -0.392 -3.707

**C#CC/C=C/C=N\C1CC1, C9H11N**

Frequencies (harmonic, cm-1): 44, 48, 68, 150, 160, 187, 279, 319, 326, 329, 406, 550, 636, 648, 656, 663, 773, 782, 830, 851, 894, 919, 965, 967, 970, 1003, 1050, 1053, 1072, 1118, 1136, 1188, 1205, 1227, 1240, 1277, 1339, 1364, 1399, 1435, 1461, 1469, 1504, 1663, 1701, 2182, 3032, 3063, 3100, 3146, 3148, 3153, 3159, 3203, 3246, 3258, 3463
Zero-point energy: 109.3 kcal/mol
Entropy at 298.15 K (vibrations below 60 cm^-1 counted as 60): 427.5 J/(mol K)
Rotational constants (GHz): 2.587, 0.572, 0.487

21
C#CC/C=C/C=N\C1CC1 C9H11N
C 0.062 2.484 -2.828
C 0.133 1.306 -3.068
C 0.218 -0.124 -3.350
C 0.192 -1.000 -2.130
C 0.091 -0.575 -0.866
C 0.072 -1.533 0.239
N -0.026 -1.315 1.495
C -0.140 0.007 1.999
C 0.521 0.240 3.333
C -0.970 0.144 3.249
H 0.001 3.526 -2.630
H -0.605 -0.408 -4.009
H 1.133 -0.324 -3.913
H 0.261 -2.065 -2.324
H 0.022 0.486 -0.669
H 0.155 -2.578 -0.056
H -0.155 0.843 1.313
H 1.052 -0.603 3.745
H 0.965 1.208 3.503
H -1.551 1.046 3.362
H -1.430 -0.764 3.606

**C#CC/C=C\C=N/C1CC1, C9H11N**

Frequencies (harmonic, cm-1): 20, 27, 53, 118, 173, 219, 256, 317, 344, 375, 491, 507, 574, 647, 657, 678, 756, 774, 830, 850, 912, 929, 952, 966, 969, 1004, 1009, 1051, 1072, 1116, 1129, 1188, 1205, 1222, 1243, 1286, 1319, 1390, 1417, 1459, 1461, 1477, 1504, 1649, 1691, 2179, 3040, 3112, 3137, 3148, 3154, 3160, 3166, 3204, 3246, 3258, 3464
Zero-point energy: 109.4 kcal/mol
Entropy at 298.15 K (vibrations below 60 cm^-1 counted as 60): 426.6 J/(mol K)
Rotational constants (GHz): 5.489, 0.425, 0.422

21
C#CC/C=C\C=N/C1CC1 C9H11N
C -2.108 4.535 -0.682
C -1.293 3.694 -0.966
C -0.325 2.651 -1.311
C -0.963 1.289 -1.300
C -0.536 0.202 -0.640
C 0.642 0.156 0.225
N 1.143 -0.854 0.833
C 0.573 -2.148 0.715
C 1.563 -3.283 0.767
C 0.687 -3.007 1.948
H -2.819 5.280 -0.429
H 0.522 2.707 -0.632
H 0.060 2.854 -2.313
H -1.860 1.204 -1.901
H -1.114 -0.703 -0.758
H 1.167 1.092 0.387
H -0.303 -2.299 0.098
H 2.599 -2.996 0.838
H 1.352 -4.151 0.161
H -0.127 -3.684 2.154
H 1.140 -2.537 2.806

**C#CC/C=C/C=N/CN, C7H10N2**

Frequencies (harmonic, cm-1): 35, 80, 82, 116, 163, 225, 285, 317, 330, 342, 382, 522, 556, 574, 647, 658, 814, 881, 927, 935, 956, 982, 1006, 1037, 1099, 1138, 1178, 1216, 1242, 1286, 1322, 1339, 1384, 1392, 1408, 1473, 1505, 1672, 1674, 1713, 2178, 3000, 3002, 3037, 3089, 3090, 3154, 3177, 3463, 3505, 3589
Zero-point energy: 98.9 kcal/mol
Entropy at 298.15 K (vibrations below 60 cm^-1 counted as 60): 419.0 J/(mol K)
Rotational constants (GHz): 5.844, 0.468, 0.448

19
C#CC/C=C/C=N/CN C7H10N2
C -3.938 0.879 2.357
C -3.089 0.046 2.165
C -2.034 -0.941 1.927
C -0.798 -0.310 1.353
C -0.218 -0.707 0.217
C 0.984 -0.070 -0.301
N 1.532 -0.456 -1.385
C 2.723 0.273 -1.808
N 2.599 0.838 -3.132
H -4.692 1.607 2.522
H -1.792 -1.426 2.876
H -2.399 -1.716 1.254
H -0.373 0.517 1.912
H -0.625 -1.522 -0.369
H 1.395 0.760 0.288
H 2.966 1.078 -1.107
H 3.552 -0.434 -1.816
H 2.392 0.104 -3.796
H 1.817 1.479 -3.158

**C#CC/C=C\C=N/CO, C7H9NO**

Frequencies (harmonic, cm-1): 23, 39, 75, 124, 159, 196, 226, 305, 322, 408, 466, 516, 547, 650, 660, 702, 755, 929, 931, 943, 965, 1007, 1017, 1086, 1118, 1144, 1238, 1262, 1285, 1321, 1339, 1398, 1446, 1456, 1477, 1518, 1659, 1698, 2179, 2992, 3044, 3059, 3113, 3141, 3166, 3192, 3464, 3828
Zero-point energy: 90.9 kcal/mol
Entropy at 298.15 K (vibrations below 60 cm^-1 counted as 60): 420.3 J/(mol K)
Rotational constants (GHz): 6.605, 0.514, 0.508

18
C#CC/C=C\C=N/CO C7H9NO
C -2.827 2.351 -2.187
C -1.805 1.718 -2.117
C -0.580 0.922 -2.011
C -0.803 -0.302 -1.167
C -0.120 -0.660 -0.069
C 0.976 0.102 0.525
N 1.644 -0.208 1.568
C 1.337 -1.425 2.286
O 2.331 -1.660 3.250
H -3.722 2.917 -2.250
H -0.280 0.609 -3.014
H 0.222 1.544 -1.622
H -1.610 -0.943 -1.500
H -0.409 -1.580 0.422
H 1.257 1.035 0.048
H 1.319 -2.298 1.630
H 0.356 -1.321 2.765
H 2.715 -0.801 3.444